## Computed electron affinities of radicals (isolated molecules, 298.15 K, ±0.5 kcal/mol)

radical	anion	electron affinity (kcal/mol)
[O]N=Cc1ccncn1	[O-]N=Cc1ccncn1	55.3
[C]#CCCN=C=O	[C-]#CCCN=C=O	74.0